## Acidities (computed, isolated molecules, 298.15 K, machine-learned potential, ±2 kJ/mol)

### C#CC=CCCN

| ion formed | atom | deprotonation enthalpy (kJ/mol) |
| --- | --- | --- |
| [C-]#CC=CCCN | C | 1546 |
| C#CC=CCC[NH-] | N | 1638 |

### Cc1cccc2ccc(C(=O)O)cc12

| ion formed | atom | deprotonation enthalpy (kJ/mol) |
| --- | --- | --- |
| Cc1cccc2ccc(C(=O)[O-])cc12 | O | 1416 |

### COC1COC2c3cn[nH]c3CC12F

| ion formed | atom | deprotonation enthalpy (kJ/mol) |
| --- | --- | --- |
| COC1COC2c3cn[n-]c3CC12F | N | 1445 |

### C=CCC1NC(=O)C1c1ccc(Cl)cc1

| ion formed | atom | deprotonation enthalpy (kJ/mol) |
| --- | --- | --- |
| C=CCC1[N-]C(=O)C1c1ccc(Cl)cc1 | N | 1457 |
| C=CCC1NC(=O)[C-]1c1ccc(Cl)cc1 | C | 1461 |

### ClCCOC1CN1

| ion formed | atom | deprotonation enthalpy (kJ/mol) |
| --- | --- | --- |
| ClCCOC1C[N-]1 | N | 1557 |

### CC(C)(C)C1COC(=O)C1[SiH3]

| ion formed | atom | deprotonation enthalpy (kJ/mol) |
| --- | --- | --- |
| CC(C)(C)C1COC(=O)[C-]1[SiH3] | C | 1466 |

### O=C(OCF)C(O)CO

| ion formed | atom | deprotonation enthalpy (kJ/mol) |
| --- | --- | --- |
| O=C(OCF)C([O-])CO | O | 1483 |
| O=C(OCF)[C-](O)CO | C | 1490 |
| O=C(OCF)C(O)C[O-] | O | 1490 |